Tautomeric equilibria, calculated (isolated molecules, 298.15 K, ±2 kJ/mol):

tautomer A: tautomer B | ΔH (A to B) (kJ/mol) | ΔG (A to B) (kJ/mol)
OCC=C1NC=CO1: OCCc1ncco1 | -102.1 | -101.3
C=C(O)C(O)OC=C(O)O: CC(O)C(=O)OCC(=O)O | -204.3 | -206.3
CC(O)C(=O)OC=C(O)O: CC(O)C(=O)OCC(=O)O | -106.6 | -108.1
CC(=O)C(O)OC=C(O)O: CC(O)C(=O)OCC(=O)O | -146.8 | -147.1
CC(O)=C(O)OC=C(O)O: CC(O)C(=O)OCC(=O)O | -223.6 | -220.7
CC(CC=[N+]([O-])O)O[N+](=O)[O-]: CC(CC[N+](=O)[O-])O[N+](=O)[O-] | -45.1 | -44.0
[O-][N+](O)=C=CCCc1ccccc1: O=[N+]([O-])C=CCCc1ccccc1 | -161.5 | -158.7
CS(=O)(=O)C(N)C(O)=NCN: CS(=O)(=O)C(N)C(=O)NCN | -55.6 | -57.9
CS(=O)(=O)C(N)=C(O)NCN: CS(=O)(=O)C(N)C(=O)NCN | -59.2 | -60.7
CS(=O)(=O)C(=N)C(O)NCN: CS(=O)(=O)C(N)C(=O)NCN | -116.6 | -116.5
C=C(O)N=c1[nH]c(SC)c(C(F)F)[nH]1: CSc1nc(NC(C)=O)[nH]c1C(F)F | -137.5 | -139.0
C=C(O)Nc1nc(C(F)F)c(SC)[nH]1: CSc1nc(NC(C)=O)[nH]c1C(F)F | -115.1 | -117.9
CSc1[nH]c(N=C(C)O)nc1C(F)F: CSc1nc(NC(C)=O)[nH]c1C(F)F | -19.8 | -23.1
C=C(O)Nc1nc(SC)c(C(F)F)[nH]1: CSc1nc(NC(C)=O)[nH]c1C(F)F | -109.7 | -110.9
C=CC(CC)SC=CC(=C)O: C=CC(CC)SC=CC(C)=O | -52.4 | -55.0
CP(C)C(Cc1ccc(C#N)cc1)=NO: CP(C)C(Cc1ccc(C#N)cc1)N=O | 66.3 | 64.3
S=C1CC=C(c2ccccc2)N1: Sc1ccc(-c2ccccc2)[nH]1 | -19.2 | -20.5
SC1=NC(c2ccccc2)=CC1: Sc1ccc(-c2ccccc2)[nH]1 | -46.4 | -46.9
CC(C)C(N)=C(O)OCS(C)(=O)=O: CC(C)C(N)C(=O)OCS(C)(=O)=O | -89.5 | -92.4
CC(C)=C(N)C(O)OCS(C)(=O)=O: CC(C)C(N)C(=O)OCS(C)(=O)=O | -79.0 | -77.1
CC(C)C(=N)C(O)OCS(C)(=O)=O: CC(C)C(N)C(=O)OCS(C)(=O)=O | -65.0 | -68.2
COC(=O)C=C(O)ON=CP(C)C: COC(=O)CC(=O)ON=CP(C)C | -31.0 | -32.4
COC(O)=CC(=O)ON=CP(C)C: COC(=O)CC(=O)ON=CP(C)C | -41.2 | -42.6
O=C(O)C=C1CC(=O)c2ccccc2O1: O=C(O)Cc1cc(=O)c2ccccc2o1 | -34.1 | -34.3
O=C(O)C=C1C=C(O)c2ccccc2O1: O=C(O)Cc1cc(=O)c2ccccc2o1 | -29.7 | -31.8
O=c1cc(C=C(O)O)oc2ccccc12: O=C(O)Cc1cc(=O)c2ccccc2o1 | -64.1 | -65.7